**Reaction thermochemistry, computed (gas phase, 298.15 K, ±1 kcal/mol)**

reaction: type; ΔH (kcal/mol); ΔG (kcal/mol)
CP(C)COc1onnc1C#N + O ⇌ CP(C)COc1onnc1C(N)=O: addition of water to the C≡N bond; -23.8; -13.4
CP(C)COc1onnc1C#N + ClCl ⇌ CP(CCl)COc1onnc1C#N + Cl: chlorination of a saturated carbon; -25.1; -24.5
CP(C)COc1onnc1C#N + ClCl ⇌ CP(C)C(Cl)Oc1onnc1C#N + Cl: chlorination of a saturated carbon; -27.2; -26.8
CP(C)C[Si](C)(C)C(F)(OC#N)C(F)C(F)(F)c1nnns1 + ClCl ⇌ CP(CCl)C[Si](C)(C)C(F)(OC#N)C(F)C(F)(F)c1nnns1 + Cl: chlorination of a saturated carbon; -24.2; -23.4
CP(C)C[Si](C)(C)C(F)(OC#N)C(F)C(F)(F)c1nnns1 + C ⇌ CC(F)C(F)(OC#N)[Si](C)(C)CP(C)C + FC(F)c1nnns1: exchange of groups with methane; -0.5; -5.0
CP(C)C[Si](C)(C)C(F)(OC#N)C(F)C(F)(F)c1nnns1 + C ⇌ CC(F)C(F)(F)c1nnns1 + CP(C)C[Si](C)(C)C(F)OC#N: exchange of groups with methane; -1.3; -6.4
CP(C)C[Si](C)(C)C(F)(OC#N)C(F)C(F)(F)c1nnns1 + ClCl ⇌ CP(C)C(Cl)[Si](C)(C)C(F)(OC#N)C(F)C(F)(F)c1nnns1 + Cl: chlorination of a saturated carbon; -24.6; -24.0
CP(C)Cc1cc(S)c(C(=O)OC(F)(F)F)cc1C=NO + [H][H] ⇌ CP(C)Cc1cc(S)c(C(=O)OC(F)(F)F)cc1CNO: hydrogenation of the C=N bond; -12.8; -4.0
CP(C)Cc1cc(S)c(C(=O)OC(F)(F)F)cc1C=NO + ClCl ⇌ CP(C)Cc1c(C=NO)cc(C(=O)OC(F)(F)F)c(S)c1Cl + Cl: chlorination of the aromatic ring; -25.4; -24.6
CP(C)Cc1cc(S)c(C(=O)OC(F)(F)F)cc1C=NO + ClCl ⇌ CP(C)Cc1cc(S)c(C(=O)OC(F)(F)F)c(Cl)c1C=NO + Cl: chlorination of the aromatic ring; -21.0; -20.4
CP(C)Cc1cc(S)c(C(=O)OC(F)(F)F)cc1C=NO + C ⇌ C=NO + Cc1cc(C(=O)OC(F)(F)F)c(S)cc1CP(C)C: exchange of groups with methane; 6.3; 3.9
CP(C)N(C(=O)C1CCCCCC1)c1ccccn1 + ClCl ⇌ CP(C)N(C(=O)C1(Cl)CCCCCC1)c1ccccn1 + Cl: chlorination of a saturated carbon; -26.6; -25.0
CP(C)N(C(=O)C1CCCCCC1)c1ccccn1 + O ⇌ CP(C)Nc1ccccn1 + O=C(O)C1CCCCCC1: hydrolysis of the C(=O)-N bond; -4.3; -7.1
CP(C)N(C(=O)C1CCCCCC1)c1ccccn1 + ClCl ⇌ CP(C)N(C(=O)C1CCCCCC1)c1ncccc1Cl + Cl: chlorination of the aromatic ring; -28.4; -27.7
CP(C)N(C(=O)C1CCCCCC1)c1ccccn1 + C ⇌ CC1CCCCCC1 + CP(C)N(C=O)c1ccccn1: exchange of groups with methane; 7.3; 4.6
CP(C)N(C(=O)C1Oc2nnoc2C1(S)C=NO)c1nnsn1 + O ⇌ CP(C)Nc1nnsn1 + O=C(O)C1Oc2nnoc2C1(S)C=NO: hydrolysis of the C(=O)-N bond; -3.9; -8.3
CP(C)N(C(=O)C1Oc2nnoc2C1(S)C=NO)c1nnsn1 + [H][H] ⇌ CP(C)N(C(=O)C1Oc2nnoc2C1(S)CNO)c1nnsn1: hydrogenation of the C=N bond; -15.6; -7.7
CP(C)N(C(=O)C1Oc2nnoc2C1(S)C=NO)c1nnsn1 + C ⇌ CC1Oc2nnoc2C1(S)C=NO + CP(C)N(C=O)c1nnsn1: exchange of groups with methane; 2.5; -2.9
CP(C)N(C(=O)C1Oc2nnoc2C1(S)C=NO)c1nnsn1 + ClCl ⇌ CP(CCl)N(C(=O)C1Oc2nnoc2C1(S)C=NO)c1nnsn1 + Cl: chlorination of a saturated carbon; -22.4; -22.2
CP(C)N(C(=O)c1cccc(N)c1)c1nncc2[nH]nnc12 + O ⇌ CP(C)Nc1nncc2[nH]nnc12 + Nc1cccc(C(=O)O)c1: hydrolysis of the C(=O)-N bond; -9.1; -11.7
CP(C)N(C(=O)c1cccc(N)c1)c1nncc2[nH]nnc12 + C ⇌ CP(C)N(C=O)c1nncc2[nH]nnc12 + Cc1cccc(N)c1: exchange of groups with methane; 6.4; 2.7
CP(C)N(C(=O)c1cccc(N)c1)c1nncc2[nH]nnc12 + ClCl ⇌ CP(C)N(C(=O)c1cccc(N)c1)c1nnc(Cl)c2[nH]nnc12 + Cl: chlorination of the aromatic ring; -29.4; -28.6
CP(C)N(C(=O)c1cccc(N)c1)c1nncc2[nH]nnc12 + O[N+](=O)[O-] ⇌ CP(C)N(C(=O)c1cccc(N)c1)c1nnc([N+](=O)[O-])c2[nH]nnc12 + O: nitration of the aromatic ring with nitric acid; -28.0; -26.1
CP(C)N(CCO)C(=O)C1CNCC(CO)(C(N)=O)C1 + ClCl ⇌ CP(C)N(CCO)C(=O)C1CNC(Cl)C(CO)(C(N)=O)C1 + Cl: chlorination of a saturated carbon; -29.8; -29.6
CP(C)N(CCO)C(=O)C1CNCC(CO)(C(N)=O)C1 + C ⇌ CC1CNCC(CO)(C(N)=O)C1 + CP(C)N(C=O)CCO: exchange of groups with methane; 0.7; -2.3
CP(C)N(CCO)C(=O)C1CNCC(CO)(C(N)=O)C1 + O ⇌ CP(C)N(CCO)C(=O)C1CNCC(CO)(C(=O)O)C1 + N: hydrolysis of the C(=O)-N bond; 2.5; 1.5
CP(C)N(CCO)C(=O)C1CNCC(CO)(C(N)=O)C1 ⇌ CP(C)N(CCO)C(=O)C1CNCC(C=O)(C(N)=O)C1 + [H][H]: loss of hydrogen from the alcohol; 20.4; 10.3
CP(C)N(N)c1cccnc1 + O[N+](=O)[O-] ⇌ CP(C)N(N)c1ccc([N+](=O)[O-])nc1 + O: nitration of the aromatic ring with nitric acid; -31.1; -29.7
CP(C)N(N)c1cccnc1 + ClCl ⇌ CP(C)N(N)c1ccc(Cl)nc1 + Cl: chlorination of the aromatic ring; -31.3; -30.7
CP(C)N(N)c1cccnc1 + O[N+](=O)[O-] ⇌ CP(C)N(N)c1cncc([N+](=O)[O-])c1 + O: nitration of the aromatic ring with nitric acid; -29.8; -28.3
CP(C)N(N)c1cccnc1 + ClCl ⇌ CP(CCl)N(N)c1cccnc1 + Cl: chlorination of a saturated carbon; -26.9; -26.0
CP(C)N(O)c1cnno1 + ClCl ⇌ CP(CCl)N(O)c1cnno1 + Cl: chlorination of a saturated carbon; -25.9; -25.0
CP(C)N(O)c1cnno1 + ClCl ⇌ CP(C)N(O)c1onnc1Cl + Cl: chlorination of the aromatic ring; -22.5; -21.5
CP(C)N(O)c1cnno1 + O[N+](=O)[O-] ⇌ CP(C)N(O)c1onnc1[N+](=O)[O-] + O: nitration of the aromatic ring with nitric acid; -25.2; -23.1
CP(C)N(c1cn[nH]c1)c1cc(NO)cnn1 + O[N+](=O)[O-] ⇌ CP(C)N(c1cc(NO)cnn1)c1cn[nH]c1[N+](=O)[O-] + O: nitration of the aromatic ring with nitric acid; -27.0; -24.7
CP(C)N(c1cn[nH]c1)c1cc(NO)cnn1 + O[N+](=O)[O-] ⇌ CP(C)N(c1cc(NO)cnn1)c1c[nH]nc1[N+](=O)[O-] + O: nitration of the aromatic ring with nitric acid; -26.2; -23.9
CP(C)N(c1cn[nH]c1)c1cc(NO)cnn1 + ClCl ⇌ CP(CCl)N(c1cn[nH]c1)c1cc(NO)cnn1 + Cl: chlorination of a saturated carbon; -28.2; -27.0
CP(C)N(c1cn[nH]c1)c1cc(NO)cnn1 + ClCl ⇌ CP(C)N(c1cn[nH]c1)c1cc(NO)c(Cl)nn1 + Cl: chlorination of the aromatic ring; -29.9; -29.3
CP(C)N1CCCOC1 + ClCl ⇌ CP(C)N1CCCOC1Cl + Cl: chlorination of a saturated carbon; -36.6; -36.3
CP(C)N1CCCOC1 + ClCl ⇌ CP(C)N1COCCC1Cl + Cl: chlorination of a saturated carbon; -34.6; -34.4